# Calculated geometry and vibrations of CSCOC(=O)[C@@H](O)S, C4H8O3S2 (gas phase, Å, at the energy minimum)

17
CSCOC(=O)[C@@H](O)S C4H8O3S2
H -2.358 1.104 -0.285
C -1.571 1.608 0.270
H 1.394 -0.910 0.875
H 2.432 -1.450 -1.422
C 1.484 -1.854 -1.768
C 0.462 -1.447 0.712
S 0.667 -2.772 -0.450
H 0.358 2.895 -0.166
H 1.669 -2.559 -2.574
S -0.603 2.492 -1.008
H -1.501 2.472 1.962
O -0.088 0.829 1.966
O -2.134 2.430 1.234
C -0.648 0.599 0.922
H 0.842 -1.055 -2.130
H 0.116 -1.867 1.654
O -0.521 -0.515 0.209

Frequencies (harmonic, cm-1): 17, 52, 72, 125, 134, 164, 218, 248, 269, 309, 312, 376, 439, 487, 631, 718, 741, 775, 829, 900, 940, 964, 980, 993, 1032, 1121, 1218, 1259, 1299, 1310, 1354, 1372, 1455, 1474, 1483, 1493, 1779, 2693, 3050, 3075, 3120, 3141, 3144, 3156, 3748
Zero-point energy: 326 kJ/mol
Entropy at 298.15 K (vibrations below 60 cm^-1 counted as 60): 444.6 J/(mol K)
Rotational constants (GHz): 2.120, 0.585, 0.496